Bonds broken and formed (computed, isolated molecules, 298.15 K, bond dissociation enthalpies in kcal/mol, from a machine-learned potential, ±0.6 kcal/mol)

CC(=O)ON1CCC(C(F)(F)F)C1 + hydrogen bromide, Br -> CC(=O)OBr + FC(F)(F)C1CCNC1; broken O-N in CC(=O)ON1CCC(C(F)(F)F)C1 51.7, Br-H in hydrogen bromide, Br 87.2; formed O-Br in CC(=O)OBr 42.5, N-H in FC(F)(F)C1CCNC1 92.7; ΔH 138.9 - 135.2 = 3.7 kcal/mol